Calculated conformers (gas phase, atoms numbered as in the SMILES, hydrogens last, from a machine-learned potential, ±0.4 kJ/mol)

CC(C)(C)CS(=O)(=O)CC[C@@]1(F)CS[C@H]2COCN[C@H]21

conformer: shape, energy above the lowest (kJ/mol)
1: C1-C2-C5-S6 -177°; C2-C5-S6-O7 70°; C5-S6-C9-C10 -71°; S6-C9-C10-C11 -178°; C9-C10-C11-F12 60°; S14 on C15 axial; C11 on C20 equatorial, 0.0
2: C1-C2-C5-S6 179°; C2-C5-S6-O7 65°; C5-S6-C9-C10 -176°; S6-C9-C10-C11 179°; C9-C10-C11-F12 -59°; S14 on C15 axial; C11 on C20 equatorial, 2.0
3: C1-C2-C5-S6 -168°; C2-C5-S6-O7 -37°; C5-S6-C9-C10 42°; S6-C9-C10-C11 85°; C9-C10-C11-F12 48°; S14 on C15 axial; C11 on C20 equatorial, 4.8
4: C1-C2-C5-S6 -77°; C2-C5-S6-O7 -56°; C5-S6-C9-C10 168°; S6-C9-C10-C11 -174°; C9-C10-C11-F12 62°; S14 on C15 axial; C11 on C20 equatorial, 5.8

CC(C)(C)CS(=O)(=O)c1cccc(CN)c1C(=O)[N+](=O)[O-]

1: C1-C2-C5-S6 -51°; C2-C5-S6-O7 81°; C5-S6-C9-C10 -79°; C12-C13-C14-N15 133°; C13-C14-N15-H38 168°, 0.0
2: C1-C2-C5-S6 171°; C2-C5-S6-O7 -72°; C5-S6-C9-C10 -97°; C12-C13-C14-N15 -147°; C13-C14-N15-H38 -163°, 6.8
3: C1-C2-C5-S6 -168°; C2-C5-S6-O7 -167°; C5-S6-C9-C10 107°; C12-C13-C14-N15 -155°; C13-C14-N15-H38 80°, 9.5
4: C1-C2-C5-S6 50°; C2-C5-S6-O7 -81°; C5-S6-C9-C10 79°; C12-C13-C14-N15 93°; C13-C14-N15-H38 62°, 12.0
5: C1-C2-C5-S6 -74°; C2-C5-S6-O7 54°; C5-S6-C9-C10 79°; C12-C13-C14-N15 -13°; C13-C14-N15-H38 167°, 12.7

CC(C)(C)CS(=O)(=O)c1ccccc1CO

1: C1-C2-C5-S6 171°; C2-C5-S6-O7 56°; C5-S6-C9-C10 93°; C13-C14-C15-O16 -128°; C14-C15-O16-H34 -91°; hydrogen bond O16-H···O7 2.01 Å, 0.0
2: C1-C2-C5-S6 56°; C2-C5-S6-O7 60°; C5-S6-C9-C10 101°; C13-C14-C15-O16 97°; C14-C15-O16-H34 73°; hydrogen bond O16-H···O7 1.98 Å, 0.2
3: C1-C2-C5-S6 -71°; C2-C5-S6-O7 162°; C5-S6-C9-C10 110°; C13-C14-C15-O16 95°; C14-C15-O16-H34 72°; hydrogen bond O16-H···O7 1.98 Å, 2.5
4: C1-C2-C5-S6 -66°; C2-C5-S6-O7 174°; C5-S6-C9-C10 -68°; C13-C14-C15-O16 -108°; C14-C15-O16-H34 -79°; hydrogen bond O16-H···O8 1.98 Å, 9.2
5: C1-C2-C5-S6 65°; C2-C5-S6-O7 67°; C5-S6-C9-C10 107°; C13-C14-C15-O16 -94°; C14-C15-O16-H34 58°, 10.7

CC(C)(C)CS(=O)(=O)c1nc2c(nc1C(F)F)CCCC2

1: C1-C2-C5-S6 -72°; C2-C5-S6-O7 169°; C5-S6-C9-N10 -42°; N13-C14-C15-F16 81°, 0.0
2: C1-C2-C5-S6 -170°; C2-C5-S6-O7 -37°; C5-S6-C9-N10 43°; N13-C14-C15-F16 37°, 0.2
3: C1-C2-C5-S6 49°; C2-C5-S6-O7 56°; C5-S6-C9-N10 -84°; N13-C14-C15-F16 114°, 4.5
4: C1-C2-C5-S6 61°; C2-C5-S6-O7 65°; C5-S6-C9-N10 87°; N13-C14-C15-F16 3°, 4.6
5: C1-C2-C5-S6 51°; C2-C5-S6-O7 57°; C5-S6-C9-N10 -42°; N13-C14-C15-F16 -107°, 6.8

CC(C)(C)CS(=O)(=O)c1ncco1

1: C1-C2-C5-S6 -170°; C2-C5-S6-O7 -169°; C5-S6-C9-N10 44°, 0.0
2: C1-C2-C5-S6 180°; C2-C5-S6-O7 -68°; C5-S6-C9-N10 0°, 3.5
3: C1-C2-C5-S6 -71°; C2-C5-S6-O7 38°; C5-S6-C9-N10 127°, 4.4
4: C1-C2-C5-S6 62°; C2-C5-S6-O7 67°; C5-S6-C9-N10 -180°, 15.8

CC(C)(C)CS[C@@H]1CCC[C@@](S)(NCn2nnc3ccccc32)C1

1: C1-C2-C5-S6 -180°; C2-C5-S6-C7 97°; C5-S6-C7-C8 -166°; C10-C11-S12-H43 67°; C10-C11-N13-C14 171°; S6 on C7 equatorial; S12 on C11 equatorial; N13 on C11 axial, 0.0
2: C1-C2-C5-S6 62°; C2-C5-S6-C7 -175°; C5-S6-C7-C8 68°; C10-C11-S12-H43 -165°; C10-C11-N13-C14 168°; S6 on C7 equatorial; S12 on C11 equatorial; N13 on C11 axial, 0.8
3: C1-C2-C5-S6 174°; C2-C5-S6-C7 157°; C5-S6-C7-C8 56°; C10-C11-S12-H43 -176°; C10-C11-N13-C14 -65°; S6 on C7 equatorial; S12 on C11 equatorial; N13 on C11 axial, 6.0
4: C1-C2-C5-S6 -56°; C2-C5-S6-C7 -129°; C5-S6-C7-C8 -165°; C10-C11-S12-H43 48°; C10-C11-N13-C14 177°; S6 on C7 equatorial; S12 on C11 equatorial; N13 on C11 axial, 8.7
5: C1-C2-C5-S6 -56°; C2-C5-S6-C7 -138°; C5-S6-C7-C8 68°; C10-C11-S12-H43 -32°; C10-C11-N13-C14 -55°; S6 on C7 equatorial; S12 on C11 equatorial; N13 on C11 axial, 11.3